## Calculated enthalpies of isomers of C8H11BO2 (isolated molecules, 298.15 K, ±0.9 kJ/mol)

isomer: relative enthalpy (kJ/mol)
- C#CC/C=C(\B(O)O)C1CC1: 1.4
- C#CC/C=C(/B(O)O)C1CC1: 0.0